**Calculated enthalpies of homolysis (gas phase, 298.15 K, ±2 kJ/mol)**

C#Cc1nccc(S)n1:

bond	radicals formed	enthalpy of homolysis (kJ/mol)
C-H	[C]#Cc1nccc(S)n1 + [H]	560
C-C	[C]#C + Sc1ccn[c]n1	556
C-H	C#Cc1nc[c]c(S)n1 + [H]	482
C-H	C#Cc1n[c]cc(S)n1 + [H]	449
S-H	C#Cc1nccc([S])n1 + [H]	375
C-S	C#Cc1n[c]ccn1 + [SH]	357

C=C(C)c1ncccn1:

bond	radicals formed	enthalpy of homolysis (kJ/mol)
C-H	C=C(C)c1nc[c]cn1 + [H]	480
C-H	[CH]=C(C)c1ncccn1 + [H]	471
C-C	C=[C]C + [c]1ncccn1	470
C-H	C=C(C)c1n[c]ccn1 + [H]	442
C-C	C=[C]c1ncccn1 + [CH3]	433
C-H	[CH2]C(=C)c1ncccn1 + [H]	372

C=CCc1ncccn1:

bond	radicals formed	enthalpy of homolysis (kJ/mol)
C-H	C=CCc1nc[c]cn1 + [H]	479
C-H	[CH]=CCc1ncccn1 + [H]	466
C-H	C=[C]Cc1ncccn1 + [H]	454
C-H	C=CCc1n[c]ccn1 + [H]	444
C-C	[CH]=C + [CH2]c1ncccn1	379
C-C	[CH2]C=C + [c]1ncccn1	364
C-H	C=C[CH]c1ncccn1 + [H]	328

C=Cc1ccnc(F)n1:

bond	radicals formed	enthalpy of homolysis (kJ/mol)
C-F	C=Cc1ccn[c]n1 + [F]	542
C-H	C=Cc1[c]cnc(F)n1 + [H]	485
C-C	[CH]=C + Fc1n[c]ccn1	477
C-H	[CH]=Cc1ccnc(F)n1 + [H]	472
C-H	C=Cc1c[c]nc(F)n1 + [H]	453
C-H	C=[C]c1ccnc(F)n1 + [H]	448

C=Cc1ccncn1:

bond	radicals formed	enthalpy of homolysis (kJ/mol)
C-H	C=Cc1[c]cncn1 + [H]	477
C-C	[CH]=C + [c]1ccncn1	470
C-H	[CH]=Cc1ccncn1 + [H]	467
C-H	C=Cc1ccn[c]n1 + [H]	454
C-H	C=[C]c1ccncn1 + [H]	447
C-H	C=Cc1c[c]ncn1 + [H]	447

C=Cc1nccc(N)n1:

bond	radicals formed	enthalpy of homolysis (kJ/mol)
C-H	C=Cc1nc[c]c(N)n1 + [H]	479
C-C	[CH]=C + Nc1ccn[c]n1	478
C-H	[CH]=Cc1nccc(N)n1 + [H]	470
C-H	C=[C]c1nccc(N)n1 + [H]	470
C-H	C=Cc1n[c]cc(N)n1 + [H]	447
C-N	C=Cc1n[c]ccn1 + [NH2]	446
N-H	C=Cc1nccc([NH])n1 + [H]	418

CC(=O)c1ncccn1:

bond	radicals formed	enthalpy of homolysis (kJ/mol)
C-H	CC(=O)c1nc[c]cn1 + [H]	479
C-H	CC(=O)c1n[c]ccn1 + [H]	445
C-H	[CH2]C(=O)c1ncccn1 + [H]	399
C-C	C[C]=O + [c]1ncccn1	380
C-C	[CH3] + O=[C]c1ncccn1	361

CC(C)c1ccncn1:

bond	radicals formed	enthalpy of homolysis (kJ/mol)
C-H	CC(C)c1[c]cncn1 + [H]	476
C-H	CC(C)c1ccn[c]n1 + [H]	453
C-H	CC(C)c1c[c]ncn1 + [H]	446
C-H	[CH2]C(C)c1ccncn1 + [H]	428
C-C	C[CH]C + [c]1ccncn1	411
C-H	C[C](C)c1ccncn1 + [H]	362
C-C	[CH3] + C[CH]c1ccncn1	326